## Computed bonds broken and formed (gas phase, 298.15 K, bond dissociation enthalpies in kJ/mol, ±2 kJ/mol)

C=Cc1ccnc(NC(C)=O)c1 + bromine, BrBr -> CC(=O)Nc1cc(Br)ccn1 + C=CBr
Broken: C-C in C=Cc1ccnc(NC(C)=O)c1 485.8, Br-Br in bromine, BrBr 192.5
Formed: C-Br in CC(=O)Nc1cc(Br)ccn1 340.3, C-Br in C=CBr 333.9
ΔH = 678.3 - 674.2 = 4.1 kJ/mol